Calculated geometry (isolated molecules, Å, at the energy minimum):

20
C10H6F3N
H 1.8122 -1.6625 -2.8871
H -1.9946 0.4026 -1.1095
C 0.0088 -0.1128 -0.4538
N 4.1140 -0.3410 2.0867
C 3.2944 -0.4221 1.2727
C -3.2614 1.2740 1.0667
C -1.8592 0.7892 0.9287
C 0.3213 -0.7022 -1.6811
F -3.9421 0.5282 1.9476
H 3.5713 -1.5078 -1.1429
F -3.2935 2.5337 1.5219
H -0.4442 -0.7694 -2.4426
H -1.3008 0.7861 1.8541
C 1.0061 -0.0215 0.5188
C 2.2784 -0.5245 0.2639
F -3.9380 1.2487 -0.0835
C 2.5785 -1.1231 -0.9632
C 1.5921 -1.2064 -1.9334
C -1.3540 0.3843 -0.2367
H 0.8108 0.4465 1.4727

Structure: N#Cc1cccc(/C=C/C(F)(F)F)c1